## Bonds broken and formed (calculated, isolated molecules, 298.15 K, bond dissociation enthalpies in kcal/mol, ±0.5 kcal/mol)

CSNCC(=O)O + C (methane) -> CCNSC + O=CO (formic acid); broken C-C in CSNCC(=O)O 85.6, C-H in C (methane) 104.7; formed C-C in CCNSC 83.2, C-H in O=CO (formic acid) 98.4; ΔH 190.3 - 181.6 = 8.7 kcal/mol

Nc1ccc(NCC(=O)O)cc1 + F (hydrogen fluoride) -> Nc1ccc(F)cc1 + NCC(=O)O (glycine); broken C-N in Nc1ccc(NCC(=O)O)cc1 99.5, F-H in F (hydrogen fluoride) 136.3; formed C-F in Nc1ccc(F)cc1 126.4, N-H in NCC(=O)O (glycine) 100.9; ΔH 235.8 - 227.3 = 8.5 kcal/mol